## Enthalpies of homolysis (calculated, gas phase, 298.15 K, machine-learned potential, ±0.02 eV)

### O=CCC(=O)OCC1CC1

{"bond": "C-C", "radicals_formed": "[CH]=O + [CH2]C(=O)OCC1CC1", "enthalpy_of_homolysis_ev": 3.383}
{"bond": "C-C", "radicals_formed": "[CH2]C=O + O=[C]OCC1CC1", "enthalpy_of_homolysis_ev": 3.654}
{"bond": "C-O", "radicals_formed": "O=[C]CC=O + [O]CC1CC1", "enthalpy_of_homolysis_ev": 4.351}
{"bond": "C-O", "radicals_formed": "[O]C(=O)CC=O + [CH2]C1CC1", "enthalpy_of_homolysis_ev": 3.856}
{"bond": "C-C", "radicals_formed": "[CH2]OC(=O)CC=O + [CH]1CC1", "enthalpy_of_homolysis_ev": 4.314}
{"bond": "C-H", "radicals_formed": "O=[C]CC(=O)OCC1CC1 + [H]", "enthalpy_of_homolysis_ev": 3.890}
{"bond": "C-H", "radicals_formed": "O=C[CH]C(=O)OCC1CC1 + [H]", "enthalpy_of_homolysis_ev": 3.936}
{"bond": "C-H", "radicals_formed": "O=CCC(=O)O[CH]C1CC1 + [H]", "enthalpy_of_homolysis_ev": 4.192}
{"bond": "C-H", "radicals_formed": "O=CCC(=O)OC[C]1CC1 + [H]", "enthalpy_of_homolysis_ev": 4.662}
{"bond": "C-H", "radicals_formed": "O=CCC(=O)OCC1[CH]C1 + [H]", "enthalpy_of_homolysis_ev": 4.735}

### O=CCC(=O)OCF

{"bond": "C-C", "radicals_formed": "[CH]=O + [CH2]C(=O)OCF", "enthalpy_of_homolysis_ev": 3.349}
{"bond": "C-C", "radicals_formed": "[CH2]C=O + O=[C]OCF", "enthalpy_of_homolysis_ev": 3.656}
{"bond": "C-O", "radicals_formed": "O=[C]CC=O + [O]CF", "enthalpy_of_homolysis_ev": 4.098}
{"bond": "C-O", "radicals_formed": "[O]C(=O)CC=O + [CH2]F", "enthalpy_of_homolysis_ev": 4.125}
{"bond": "C-F", "radicals_formed": "[CH2]OC(=O)CC=O + [F]", "enthalpy_of_homolysis_ev": 4.984}
{"bond": "C-H", "radicals_formed": "O=[C]CC(=O)OCF + [H]", "enthalpy_of_homolysis_ev": 3.898}
{"bond": "C-H", "radicals_formed": "O=C[CH]C(=O)OCF + [H]", "enthalpy_of_homolysis_ev": 3.949}
{"bond": "C-H", "radicals_formed": "O=CCC(=O)O[CH]F + [H]", "enthalpy_of_homolysis_ev": 4.428}

### O=CCC(=O)OCO

{"bond": "C-C", "radicals_formed": "[CH]=O + [CH2]C(=O)OCO", "enthalpy_of_homolysis_ev": 3.355}
{"bond": "C-C", "radicals_formed": "[CH2]C=O + O=[C]OCO", "enthalpy_of_homolysis_ev": 3.694}
{"bond": "C-O", "radicals_formed": "O=[C]CC=O + [O]CO", "enthalpy_of_homolysis_ev": 4.299}
{"bond": "C-O", "radicals_formed": "[O]C(=O)CC=O + [CH2]O", "enthalpy_of_homolysis_ev": 4.094}
{"bond": "C-O", "radicals_formed": "[CH2]OC(=O)CC=O + [OH]", "enthalpy_of_homolysis_ev": 4.370}
{"bond": "C-H", "radicals_formed": "O=[C]CC(=O)OCO + [H]", "enthalpy_of_homolysis_ev": 3.894}
{"bond": "C-H", "radicals_formed": "O=C[CH]C(=O)OCO + [H]", "enthalpy_of_homolysis_ev": 4.079}
{"bond": "C-H", "radicals_formed": "O=CCC(=O)O[CH]O + [H]", "enthalpy_of_homolysis_ev": 4.274}
{"bond": "O-H", "radicals_formed": "[O]COC(=O)CC=O + [H]", "enthalpy_of_homolysis_ev": 4.664}

### O=CCC(=O)OCc1ccccc1

{"bond": "C-C", "radicals_formed": "[CH]=O + [CH2]C(=O)OCc1ccccc1", "enthalpy_of_homolysis_ev": 3.385}
{"bond": "C-C", "radicals_formed": "[CH2]C=O + O=[C]OCc1ccccc1", "enthalpy_of_homolysis_ev": 3.661}
{"bond": "C-O", "radicals_formed": "O=[C]CC=O + [O]Cc1ccccc1", "enthalpy_of_homolysis_ev": 4.360}
{"bond": "C-O", "radicals_formed": "[O]C(=O)CC=O + [CH2]c1ccccc1", "enthalpy_of_homolysis_ev": 3.400}
{"bond": "C-C", "radicals_formed": "[CH2]OC(=O)CC=O + [c]1ccccc1", "enthalpy_of_homolysis_ev": 4.442}
{"bond": "C-H", "radicals_formed": "O=[C]CC(=O)OCc1ccccc1 + [H]", "enthalpy_of_homolysis_ev": 3.912}
{"bond": "C-H", "radicals_formed": "O=C[CH]C(=O)OCc1ccccc1 + [H]", "enthalpy_of_homolysis_ev": 3.940}
{"bond": "C-H", "radicals_formed": "O=CCC(=O)O[CH]c1ccccc1 + [H]", "enthalpy_of_homolysis_ev": 3.769}
{"bond": "C-H", "radicals_formed": "O=CCC(=O)OCc1[c]cccc1 + [H]", "enthalpy_of_homolysis_ev": 4.894}
{"bond": "C-H", "radicals_formed": "O=CCC(=O)OCc1c[c]ccc1 + [H]", "enthalpy_of_homolysis_ev": 4.892}
{"bond": "C-H", "radicals_formed": "O=CCC(=O)OCc1cc[c]cc1 + [H]", "enthalpy_of_homolysis_ev": 4.894}